## Computed bonds broken and formed (isolated molecules, 298.15 K, bond dissociation enthalpies in kJ/mol, ±2 kJ/mol)

C#CCC#CCCO + hydrogen peroxide, OO -> water, O + C#CCC#CCC(O)O
Broken: H-C in C#CCC#CCCO 400.6, O-O in hydrogen peroxide, OO 209.5
Formed: H-O in water, O 496.4, C-O in C#CCC#CCC(O)O 418.5
ΔH = 610.1 - 914.9 = -304.8 kJ/mol

isopropenylbenzene, C=C(C)c1ccccc1 + bromine, BrBr -> bromomethane, CBr + C=C(Br)c1ccccc1
Broken: C-C in isopropenylbenzene, C=C(C)c1ccccc1 389.4, Br-Br in bromine, BrBr 192.5
Formed: C-Br in bromomethane, CBr 293.5, C-Br in C=C(Br)c1ccccc1 300.0
ΔH = 581.9 - 593.5 = -11.6 kJ/mol